Vibrations, computed (gas phase, harmonic):

CN/C=C/c1nc(O)[nH]c1C, C7H11N3O

Frequencies (harmonic, cm-1): 63, 89, 98, 125, 188, 211, 234, 258, 269, 324, 359, 374, 396, 436, 449, 539, 574, 629, 688, 723, 727, 812, 894, 965, 989, 992, 1057, 1064, 1128, 1143, 1165, 1192, 1251, 1260, 1316, 1336, 1342, 1418, 1450, 1464, 1489, 1491, 1505, 1510, 1536, 1582, 1635, 1643, 1723, 2990, 3027, 3074, 3080, 3135, 3136, 3189, 3196, 3635, 3685, 3824
Zero-point energy: 479 kJ/mol
Entropy at 298.15 K (vibrations below 60 cm^-1 counted as 60): 441.0 J/(mol K)
Rotational constants (GHz): 2.090, 0.583, 0.459

C=C(C)/C=C/CC=O, C7H10O

Frequencies (harmonic, cm-1): 45, 49, 123, 172, 191, 217, 312, 371, 448, 479, 512, 561, 709, 826, 857, 870, 914, 955, 996, 1011, 1041, 1068, 1072, 1115, 1213, 1287, 1322, 1330, 1357, 1414, 1417, 1451, 1470, 1490, 1506, 1661, 1700, 1781, 2926, 3036, 3044, 3098, 3114, 3135, 3140, 3147, 3168, 3238
Zero-point energy: 397 kJ/mol
Entropy at 298.15 K (vibrations below 60 cm^-1 counted as 60): 395.1 J/(mol K)
Rotational constants (GHz): 5.608, 0.792, 0.740

C=C(C)/C=C\CC=O, C7H10O

Frequencies (harmonic, cm-1): 34, 73, 147, 168, 188, 198, 279, 375, 406, 508, 609, 672, 722, 754, 803, 836, 917, 927, 980, 997, 1028, 1036, 1066, 1100, 1227, 1267, 1278, 1331, 1412, 1419, 1437, 1446, 1465, 1488, 1502, 1684, 1697, 1785, 2926, 3006, 3033, 3062, 3096, 3131, 3142, 3148, 3185, 3238
Zero-point energy: 396 kJ/mol
Entropy at 298.15 K (vibrations below 60 cm^-1 counted as 60): 392.3 J/(mol K)
Rotational constants (GHz): 4.639, 0.956, 0.887

CC(C)/C=C/C=C/C=C\F, C9H13F

Frequencies (harmonic, cm-1): 33, 68, 83, 98, 160, 208, 228, 247, 256, 267, 319, 402, 433, 478, 519, 544, 725, 770, 837, 864, 892, 916, 932, 965, 966, 975, 1016, 1019, 1134, 1135, 1145, 1200, 1206, 1237, 1266, 1309, 1321, 1328, 1346, 1378, 1400, 1418, 1428, 1494, 1496, 1508, 1516, 1641, 1698, 1704, 3028, 3030, 3035, 3100, 3106, 3116, 3117, 3119, 3137, 3145, 3174, 3190, 3238
Zero-point energy: 515 kJ/mol
Entropy at 298.15 K (vibrations below 60 cm^-1 counted as 60): 445.0 J/(mol K)
Rotational constants (GHz): 4.674, 0.336, 0.336

CC(C)/C=C/C=C\C=C/F, C9H13F

Frequencies (harmonic, cm-1): 31, 56, 77, 109, 167, 177, 207, 228, 270, 317, 327, 424, 431, 471, 560, 604, 746, 768, 804, 865, 869, 917, 932, 966, 970, 977, 980, 1011, 1077, 1133, 1144, 1195, 1207, 1248, 1265, 1289, 1333, 1345, 1361, 1390, 1400, 1419, 1471, 1494, 1496, 1508, 1516, 1625, 1694, 1702, 3028, 3030, 3034, 3101, 3106, 3115, 3117, 3119, 3154, 3161, 3193, 3206, 3236
Zero-point energy: 515 kJ/mol
Entropy at 298.15 K (vibrations below 60 cm^-1 counted as 60): 445.0 J/(mol K)
Rotational constants (GHz): 4.414, 0.362, 0.360

CC(C)/C=C/C=C\C=C\F, C9H13F

Frequencies (harmonic, cm-1): 31, 67, 98, 112, 170, 174, 227, 242, 246, 270, 342, 394, 414, 480, 526, 526, 661, 774, 840, 864, 867, 926, 932, 968, 971, 976, 1007, 1044, 1133, 1143, 1146, 1196, 1209, 1256, 1265, 1288, 1329, 1345, 1346, 1367, 1400, 1419, 1457, 1494, 1496, 1508, 1516, 1631, 1696, 1705, 3028, 3030, 3034, 3101, 3106, 3114, 3117, 3119, 3150, 3158, 3172, 3202, 3214
Zero-point energy: 515 kJ/mol
Entropy at 298.15 K (vibrations below 60 cm^-1 counted as 60): 445.2 J/(mol K)
Rotational constants (GHz): 3.223, 0.372, 0.359